**Computed reaction enthalpies from bond strengths (gas phase, 298.15 K, bond dissociation enthalpies in kJ/mol, from a machine-learned potential, ±2 kJ/mol)**

CC(=O)CNS(=O)(=O)c1ccccc1 + O (water) → O=S(=O)(NCO)c1ccccc1 + CC=O (acetaldehyde): ΔH 59.7 kJ/mol
  broken: C-C in CC(=O)CNS(=O)(=O)c1ccccc1 334.6, O-H in O (water) 496.4
  formed: C-O in O=S(=O)(NCO)c1ccccc1 398.4, C-H in CC=O (acetaldehyde) 372.9

SCCCCCCc1ccccc1 + C (methane) → CCc1ccccc1 (ethylbenzene) + CCCCCS: ΔH 12.9 kJ/mol
  broken: C-C in SCCCCCCc1ccccc1 323.6, C-H in C (methane) 438.0
  formed: C-C in CCc1ccccc1 (ethylbenzene) 324.2, C-H in CCCCCS 424.5